## Calculated conformers of COC(=O)c1cc(CN)no1 (isolated molecules, atoms numbered as in the SMILES, hydrogens last, ±0.1 kcal/mol)

conformer,shape,ΔE (kcal/mol)
1,C1-O2-C3-O4 0°; O2-C3-C5-C6 179°; C6-C7-C8-N9 49°; C7-C8-N9-H18 -172°,0.00
2,C1-O2-C3-O4 0°; O2-C3-C5-C6 0°; C6-C7-C8-N9 -51°; C7-C8-N9-H18 -70°,0.35
3,C1-O2-C3-O4 -1°; O2-C3-C5-C6 1°; C6-C7-C8-N9 75°; C7-C8-N9-H18 57°,0.89
4,C1-O2-C3-O4 0°; O2-C3-C5-C6 178°; C6-C7-C8-N9 -116°; C7-C8-N9-H18 59°,1.03